Acidities (calculated, gas phase, 298.15 K, machine-learned potential, ±0.5 kcal/mol)

**O=[N+]([O-])CNS(=O)(=O)CC1CC1**

{"ion_formed": "O=[N+]([O-])C[N-]S(=O)(=O)CC1CC1", "atom": "N", "deprotonation_enthalpy_kcal_per_mol": 329.5}
{"ion_formed": "O=[N+]([O-])[CH-]NS(=O)(=O)CC1CC1", "atom": "C", "deprotonation_enthalpy_kcal_per_mol": 336.9}
{"ion_formed": "O=[N+]([O-])CNS(=O)(=O)[CH-]C1CC1", "atom": "C", "deprotonation_enthalpy_kcal_per_mol": 356.1}

**C#CC1NCC(NO)CC1O**

{"ion_formed": "C#CC1NCC(NO)CC1[O-]", "atom": "O", "deprotonation_enthalpy_kcal_per_mol": 364.1}
{"ion_formed": "[C-]#CC1NCC(NO)CC1O", "atom": "C", "deprotonation_enthalpy_kcal_per_mol": 365.0}
{"ion_formed": "C#CC1NCC([N-]O)CC1O", "atom": "N", "deprotonation_enthalpy_kcal_per_mol": 367.6}
{"ion_formed": "C#CC1NCC(N[O-])CC1O", "atom": "O", "deprotonation_enthalpy_kcal_per_mol": 371.3}
{"ion_formed": "C#CC1[N-]CC(NO)CC1O", "atom": "N", "deprotonation_enthalpy_kcal_per_mol": 373.4}

**CN(C)CCC[N+](=O)[O-]**

{"ion_formed": "CN(C)CC[CH-][N+](=O)[O-]", "atom": "C", "deprotonation_enthalpy_kcal_per_mol": 355.1}

**CSC(CCc1ccccc1)C(=O)NC[N+](=O)[O-]**

{"ion_formed": "CSC(CCc1ccccc1)C(=O)[N-]C[N+](=O)[O-]", "atom": "N", "deprotonation_enthalpy_kcal_per_mol": 338.6}
{"ion_formed": "CSC(CCc1ccccc1)C(=O)N[CH-][N+](=O)[O-]", "atom": "C", "deprotonation_enthalpy_kcal_per_mol": 341.8}
{"ion_formed": "CS[C-](CCc1ccccc1)C(=O)NC[N+](=O)[O-]", "atom": "C", "deprotonation_enthalpy_kcal_per_mol": 345.5}

**CC(=O)OOC(=O)Cc1ccc([N+](=O)[O-])cc1**

{"ion_formed": "CC(=O)OOC(=O)[CH-]c1ccc([N+](=O)[O-])cc1", "atom": "C", "deprotonation_enthalpy_kcal_per_mol": 326.4}

**C=CCOC(=O)CN**

{"ion_formed": "C=CCOC(=O)[CH-]N", "atom": "C", "deprotonation_enthalpy_kcal_per_mol": 369.7}
{"ion_formed": "C=CCOC(=O)C[NH-]", "atom": "N", "deprotonation_enthalpy_kcal_per_mol": 386.0}

**CC(=O)c1cccc(C(N)=O)c1**

{"ion_formed": "CC(=O)c1cccc(C([NH-])=O)c1", "atom": "N", "deprotonation_enthalpy_kcal_per_mol": 347.9}
{"ion_formed": "[CH2-]C(=O)c1cccc(C(N)=O)c1", "atom": "C", "deprotonation_enthalpy_kcal_per_mol": 355.9}